Calculated enthalpies of homolysis (isolated molecules, 298.15 K, ±0.6 kcal/mol)

CC(=O)Oc1ccc(N(C)C)cn1:

| bond | radicals formed | enthalpy of homolysis (kcal/mol) |
| --- | --- | --- |
| C-N | C[N]c1ccc(OC(C)=O)nc1 + [CH3] | 69.6 |
| C-O | C[C]=O + CN(C)c1ccc([O])nc1 | 71.8 |
| C-H | [CH2]N(C)c1ccc(OC(C)=O)nc1 + [H] | 90.4 |
| C-C | [CH3] + CN(C)c1ccc(O[C]=O)nc1 | 92.2 |
| C-N | CC(=O)Oc1cc[c]cn1 + C[N]C | 95.3 |
| C-H | [CH2]C(=O)Oc1ccc(N(C)C)cn1 + [H] | 98.6 |
| C-O | CC([O])=O + CN(C)c1cc[c]nc1 | 98.9 |
| C-H | CC(=O)Oc1ccc(N(C)C)[c]n1 + [H] | 105.8 |
| C-H | CC(=O)Oc1c[c]c(N(C)C)cn1 + [H] | 111.3 |
| C-H | CC(=O)Oc1[c]cc(N(C)C)cn1 + [H] | 113.9 |

O=C(CCCl)N=Cc1ccc(Cl)cc1:

| bond | radicals formed | enthalpy of homolysis (kcal/mol) |
| --- | --- | --- |
| C-C | O=[C]N=Cc1ccc(Cl)cc1 + [CH2]CCl | 65.8 |
| C-N | O=[C]CCCl + [N]=Cc1ccc(Cl)cc1 | 79.7 |
| C-C | [CH2]C(=O)N=Cc1ccc(Cl)cc1 + [CH2]Cl | 83.3 |
| C-Cl | [CH2]CC(=O)N=Cc1ccc(Cl)cc1 + [Cl] | 84.3 |
| C-H | O=C([CH]CCl)N=Cc1ccc(Cl)cc1 + [H] | 93.5 |
| C-Cl | O=C(CCCl)N=Cc1cc[c]cc1 + [Cl] | 96.9 |
| C-H | O=C(C[CH]Cl)N=Cc1ccc(Cl)cc1 + [H] | 98.1 |
| C-H | O=C(CCCl)N=[C]c1ccc(Cl)cc1 + [H] | 100.7 |
| C-C | [CH]=NC(=O)CCCl + Clc1cc[c]cc1 | 109.2 |
| C-H | O=C(CCCl)N=Cc1[c]cc(Cl)cc1 + [H] | 113.7 |
| C-H | O=C(CCCl)N=Cc1c[c]c(Cl)cc1 + [H] | 114.8 |